A distorted molecule: calculated positions (Å), displacements from the relaxed shape (Å), forces (kJ/mol/Å, ±0.9) and work on the way back, half of force times distance (kJ/mol); atoms in the order of the SMILES, hydrogens last

FC(F)/C=C\OCOc1ccccc1:

atom x y z dx dy dz Fx Fy Fz work
F1 3.754 -2.840 1.136 -0.132 -0.173 0.002 96.8 52.2 -94.4 11.0
C2 2.562 -2.273 0.750 -0.049 0.042 -0.048 102.9 -116.9 -280.2 -1.7
F3 1.954 -3.484 0.220 -0.028 -0.013 -0.220 -35.1 211.2 84.4 10.2
C4 2.095 -1.736 1.992 0.172 -0.032 0.033 -367.8 489.6 105.4 37.7
C5 1.514 -0.351 2.052 0.067 0.111 0.098 293.0 -1276.0 842.3 19.7
O6 1.474 0.108 0.977 -0.112 -0.255 0.096 -23.3 976.6 -998.3 171.1
C7 1.006 1.471 1.010 0.147 -0.096 0.029 -338.5 68.1 -608.9 37.0
O8 -0.499 1.283 0.876 0.020 -0.085 -0.116 284.0 166.3 442.7 29.9
C9 -1.124 0.935 -0.166 0.002 -0.092 0.030 -642.2 19.6 -504.4 9.1
C10 -2.714 1.093 -0.275 -0.197 0.029 -0.092 573.1 -24.8 344.0 72.6
C11 -3.333 0.640 -1.413 -0.110 -0.102 -0.082 -234.4 162.6 88.0 -1.0
C12 -2.560 0.306 -2.478 -0.011 -0.076 0.017 435.8 113.8 311.1 4.1
C13 -0.926 0.415 -2.466 0.236 0.072 0.028 -1338.4 -490.6 -1454.1 196.0
C14 -0.512 0.653 -1.416 -0.074 -0.007 -0.070 1200.2 375.6 1638.5 103.1
H15 2.595 -1.514 -0.191 -0.063 0.155 -0.117 36.8 -192.3 225.2 29.2
H16 1.904 -2.453 2.735 0.094 -0.143 -0.110 10.1 -45.0 115.2 2.6
H17 0.916 -0.022 2.840 -0.009 0.021 0.034 -38.4 68.4 145.0 -3.4
H18 1.284 2.231 0.120 0.113 0.064 -0.009 6.2 -270.7 101.1 8.8
H19 1.028 2.231 1.721 -0.059 0.165 -0.199 69.1 -36.0 291.9 34.1
H20 -3.129 1.468 0.685 -0.107 0.120 -0.044 -16.9 -41.1 -102.4 -0.7
H21 -4.516 0.864 -1.372 -0.212 0.089 -0.054 267.2 -103.4 -74.9 30.9
H22 -3.074 0.223 -3.300 0.025 0.095 0.089 -188.5 -101.2 -476.1 28.3
H23 -0.764 -0.138 -3.354 -0.136 -0.189 0.033 178.8 36.5 -69.5 16.8
H24 0.784 0.715 -1.248 0.145 0.125 0.106 -330.7 -42.3 -71.8 30.4

Sum of the work: 875.8 kJ/mol. Energy above the relaxed shape: 936.8 kJ/mol